## Computed bonds broken and formed (isolated molecules, 298.15 K, bond dissociation enthalpies in kJ/mol, machine-learned potential, ±2 kJ/mol)

CNc1cccc(SC)c1 + [H][H] -> CS + CNc1ccccc1; broken S-C in CNc1cccc(SC)c1 356.8, H-H in [H][H] 435.4; formed S-H in CS 360.3, C-H in CNc1ccccc1 469.5; ΔH 792.2 - 829.8 = -37.6 kJ/mol

C#Cc1ccc(C=O)s1 + F -> C#Cc1ccc(F)s1 + C=O; broken C-C in C#Cc1ccc(C=O)s1 434.8, F-H in F 570.3; formed C-F in C#Cc1ccc(F)s1 517.5, C-H in C=O 368.5; ΔH 1005.1 - 886.0 = 119.1 kJ/mol